**Computed conformers (isolated molecules, atoms numbered as in the SMILES, hydrogens last, from a machine-learned potential, ±0.4 kJ/mol)**

CC(=O)N/C=C\C=C\c1ccncc1

conformer,shape,ΔE (kJ/mol)
1,C1-C2-N4-C5 -176°; C2-N4-C5-C6 -178°; C5-C6-C7-C8 -179°; C7-C8-C9-C10 -177°,0.0
2,C1-C2-N4-C5 177°; C2-N4-C5-C6 -180°; C5-C6-C7-C8 178°; C7-C8-C9-C10 -10°,0.0
3,C1-C2-N4-C5 0°; C2-N4-C5-C6 177°; C5-C6-C7-C8 179°; C7-C8-C9-C10 176°,5.1
4,C1-C2-N4-C5 -173°; C2-N4-C5-C6 178°; C5-C6-C7-C8 36°; C7-C8-C9-C10 -163°,7.5
5,C1-C2-N4-C5 176°; C2-N4-C5-C6 -177°; C5-C6-C7-C8 -36°; C7-C8-C9-C10 -17°,7.6

Cc1cccc(/C=C(NN)\C(=N\OCN)c2cc(F)cc(Cl)c2)c1

conformer,shape,ΔE (kJ/mol)
1,C5-C6-C7-C8 -139°; C7-C8-N9-N10 22°; C8-N9-N10-H33 -83°; C7-C8-C11-N12 -146°; C11-N12-O13-C14 171°,0.0
2,C5-C6-C7-C8 42°; C7-C8-N9-N10 22°; C8-N9-N10-H33 -85°; C7-C8-C11-N12 -142°; C11-N12-O13-C14 171°,2.1
3,C5-C6-C7-C8 -140°; C7-C8-N9-N10 18°; C8-N9-N10-H33 -154°; C7-C8-C11-N12 -140°; C11-N12-O13-C14 -179°,5.8
4,C5-C6-C7-C8 -47°; C7-C8-N9-N10 15°; C8-N9-N10-H33 -80°; C7-C8-C11-N12 -59°; C11-N12-O13-C14 -168°,7.0
5,C5-C6-C7-C8 145°; C7-C8-N9-N10 134°; C8-N9-N10-H33 -29°; C7-C8-C11-N12 -57°; C11-N12-O13-C14 -168°,7.9

CC#CCO[SiH2]CF

conformer,shape,ΔE (kJ/mol)
1,C3-C4-O5-Si6 -67°; C4-O5-Si6-C7 73°; O5-Si6-C7-F8 167°,0.0
2,C3-C4-O5-Si6 -44°; C4-O5-Si6-C7 -164°; O5-Si6-C7-F8 -176°,1.3
3,C3-C4-O5-Si6 58°; C4-O5-Si6-C7 63°; O5-Si6-C7-F8 -62°,2.0
4,C3-C4-O5-Si6 -88°; C4-O5-Si6-C7 53°; O5-Si6-C7-F8 -74°,3.4
5,C3-C4-O5-Si6 -169°; C4-O5-Si6-C7 -70°; O5-Si6-C7-F8 63°,4.5